## Bond lengths and angles, calculated (isolated molecules, atoms numbered as in the SMILES, hydrogens last)

### Brc1ccc2ccoc2c1

bond	length (Å)
Br1-C2	1.889
C2:C3	1.401
C3:C4	1.386
C4:C5	1.397
C5:C6	1.441
C6:C7	1.350
C7:O8	1.370
O8:C9	1.361
C9:C10	1.386
C10:C2	1.385
C9:C5	1.397

angle	value (degrees)
Br1-C2-C3	118.6
Br1-C2-C10	118.7
C3-C2-C10	122.8
C2-C3-C4	120.2
C3-C4-C5	118.7
C4-C5-C6	135.8
C4-C5-C9	118.9
C6-C5-C9	105.3
C5-C6-C7	105.8
C6-C7-O8	112.4
C7-O8-C9	105.8
O8-C9-C10	125.3
O8-C9-C5	110.7
C10-C9-C5	124.0

### C#Cc1cc2ccc(-c3ccccc3)cc2o1

bond	length (Å)
C1#C2	1.207
C2-C3	1.413
C3:C4	1.359
C4:C5	1.435
C5:C6	1.399
C6:C7	1.383
C7:C8	1.412
C8-C9	1.479
C9:C10	1.397
C10:C11	1.390
C11:C12	1.391
C12:C13	1.391
C13:C14	1.389
C8:C15	1.394
C15:C16	1.384
C16:O17	1.362
O17:C3	1.376
C16:C5	1.397
C14:C9	1.398

angle	value (degrees)
C1-C2-C3	179.5
C2-C3-C4	131.3
C2-C3-O17	116.8
C4-C3-O17	111.9
C3-C4-C5	106.0
C4-C5-C6	135.9
C4-C5-C16	105.5
C6-C5-C16	118.6
C5-C6-C7	118.4
C6-C7-C8	122.1
C7-C8-C9	119.9
C7-C8-C15	119.9
C9-C8-C15	120.2
C8-C9-C10	120.9

### C#Cc1cc2ccc(C(=O)O)cc2o1

bond	length (Å)
C1#C2	1.206
C2-C3	1.413
C3:C4	1.360
C4:C5	1.433
C5:C6	1.400
C6:C7	1.381
C7:C8	1.407
C8-C9	1.481
C9=O10	1.205
C9-O11	1.350
C8:C12	1.392
C12:C13	1.382
C13:O14	1.361
O14:C3	1.373
C13:C5	1.399

angle	value (degrees)
C1-C2-C3	179.4
C2-C3-C4	131.1
C2-C3-O14	116.8
C4-C3-O14	112.0
C3-C4-C5	106.0
C4-C5-C6	135.4
C4-C5-C13	105.4
C6-C5-C13	119.1
C5-C6-C7	118.2
C6-C7-C8	121.2
C7-C8-C9	117.5
C7-C8-C12	121.6
C9-C8-C12	120.9
C8-C9-O10	124.8

### C#Cc1cc2ccc(C(N)=O)cc2o1

bond	length (Å)
C1#C2	1.206
C2-C3	1.414
C3:C4	1.359
C4:C5	1.434
C5:C6	1.398
C6:C7	1.384
C7:C8	1.408
C8-C9	1.496
C9-N10	1.367
C9=O11	1.216
C8:C12	1.391
C12:C13	1.382
C13:O14	1.361
O14:C3	1.374
C13:C5	1.399

angle	value (degrees)
C1-C2-C3	179.1
C2-C3-C4	131.0
C2-C3-O14	117.0
C4-C3-O14	112.0
C3-C4-C5	105.9
C4-C5-C6	135.5
C4-C5-C13	105.5
C6-C5-C13	119.0
C5-C6-C7	118.2
C6-C7-C8	121.5
C7-C8-C9	122.3
C7-C8-C12	121.0
C9-C8-C12	116.6
C8-C9-N10	116.1

### C#Cc1cc2ccc(OC(C)=O)cc2o1

bond	length (Å)
C1#C2	1.206
C2-C3	1.413
C3:C4	1.358
C4:C5	1.435
C5:C6	1.399
C6:C7	1.383
C7:C8	1.400
C8-O9	1.393
O9-C10	1.365
C10-C11	1.498
C10=O12	1.197
C8:C13	1.381
C13:C14	1.386
C14:O15	1.359
O15:C3	1.377
C14:C5	1.397

angle	value (degrees)
C1-C2-C3	179.3
C2-C3-C4	131.3
C2-C3-O15	116.8
C4-C3-O15	111.8
C3-C4-C5	106.1
C4-C5-C6	135.6
C4-C5-C14	105.4
C6-C5-C14	119.0
C5-C6-C7	118.5
C6-C7-C8	120.3
C7-C8-O9	119.7
C7-C8-C13	122.9
O9-C8-C13	117.3
C8-O9-C10	116.9

### C#Cc1cc2ccc([N+](=O)[O-])cc2o1

bond	length (Å)
C1#C2	1.206
C2-C3	1.413
C3:C4	1.360
C4:C5	1.433
C5:C6	1.399
C6:C7	1.383
C7:C8	1.399
C8-N9	1.468
N9=O10	1.222
N9-O11	1.222
C8:C12	1.385
C12:C13	1.382
C13:O14	1.358
O14:C3	1.374
C13:C5	1.400

angle	value (degrees)
C1-C2-C3	179.5
C2-C3-C4	131.3
C2-C3-O14	116.7
C4-C3-O14	112.0
C3-C4-C5	106.0
C4-C5-C6	135.4
C4-C5-C13	105.4
C6-C5-C13	119.3
C5-C6-C7	118.5
C6-C7-C8	119.7
C7-C8-N9	118.4
C7-C8-C12	123.8
N9-C8-C12	117.8
C8-N9-O10	117.6